# Vibrations (computed, gas phase, harmonic)

## CCN1CC[C@@H](OC)CC1=O, C8H15NO2

Vibrational wavenumbers, cm⁻¹: 41, 69, 82, 103, 155, 208, 221, 229, 304, 355, 366, 399, 422, 484, 532, 578, 612, 707, 739, 788, 862, 896, 918, 969, 979, 1006, 1072, 1100, 1109, 1130, 1151, 1169, 1185, 1188, 1218, 1256, 1269, 1284, 1329, 1346, 1375, 1389, 1393, 1395, 1407, 1416, 1462, 1476, 1483, 1488, 1498, 1501, 1507, 1511, 1519, 1538, 1716, 2997, 3006, 3032, 3043, 3052, 3057, 3058, 3070, 3075, 3112, 3113, 3126, 3129, 3140, 3143
Zero-point energy: 604 kJ/mol
Entropy at 298.15 K (vibrations below 60 cm^-1 counted as 60): 442.1 J/(mol K)
Rotational constants (GHz): 1.641, 0.809, 0.755

## c1cc(Oc2nc[nH]n2)c2cnccc2c1, C11H8N4O

Vibrational wavenumbers, cm⁻¹: 30, 42, 68, 146, 173, 236, 270, 340, 347, 411, 469, 474, 505, 512, 551, 561, 631, 668, 670, 740, 761, 763, 785, 807, 826, 849, 874, 908, 918, 951, 988, 990, 995, 1013, 1037, 1072, 1105, 1117, 1172, 1189, 1193, 1242, 1267, 1297, 1303, 1345, 1372, 1412, 1426, 1473, 1480, 1490, 1514, 1534, 1576, 1625, 1630, 1680, 3172, 3181, 3185, 3199, 3201, 3214, 3273, 3685
Zero-point energy: 472 kJ/mol
Entropy at 298.15 K (vibrations below 60 cm^-1 counted as 60): 448.2 J/(mol K)
Rotational constants (GHz): 0.991, 0.418, 0.332

## C=C[C@@H](CCl)OC/C=C/[Si](C)(C)C, C10H19ClOSi

Vibrational wavenumbers, cm⁻¹: 12, 17, 32, 70, 81, 83, 108, 134, 151, 169, 175, 186, 190, 208, 214, 237, 264, 291, 310, 360, 380, 444, 465, 552, 622, 676, 677, 699, 703, 723, 751, 785, 791, 801, 842, 863, 865, 888, 936, 956, 995, 1020, 1023, 1048, 1074, 1104, 1141, 1154, 1220, 1250, 1283, 1287, 1288, 1295, 1309, 1319, 1326, 1350, 1383, 1396, 1458, 1460, 1462, 1464, 1470, 1471, 1476, 1478, 1498, 1663, 1690, 3018, 3025, 3027, 3027, 3028, 3082, 3091, 3094, 3107, 3109, 3110, 3111, 3113, 3114, 3137, 3138, 3156, 3159, 3234
Zero-point energy: 702 kJ/mol
Entropy at 298.15 K (vibrations below 60 cm^-1 counted as 60): 576.5 J/(mol K)
Rotational constants (GHz): 0.795, 0.294, 0.261